Bond dissociation enthalpies of C=CCCCCO (calculated, isolated molecules, 298.15 K, ±1.8 kJ/mol):

| bond | radicals formed | bond dissociation enthalpy (kJ/mol) |
| --- | --- | --- |
| C-C | vinyl radical, [CH]=C + [CH2]CCCO | 420.0 |
| C-C | allyl radical, [CH2]C=C + [CH2]CCO | 312.2 |
| C-C | [CH2]CC=C + [CH2]CO | 374.2 |
| C-C | [CH2]CCC=C + [CH2]O | 361.3 |
| C-O | [CH2]CCCC=C + hydroxyl radical, [OH] | 393.7 |
| C-H | [CH]=CCCCCO + hydrogen atom, [H] | 464.8 |
| C-H | C=[C]CCCCO + hydrogen atom, [H] | 449.9 |
| C-H | C=C[CH]CCCO + hydrogen atom, [H] | 353.2 |
| C-H | C=CC[CH]CCO + hydrogen atom, [H] | 414.1 |
| C-H | C=CCC[CH]CO + hydrogen atom, [H] | 415.9 |
| C-H | C=CCCC[CH]O + hydrogen atom, [H] | 397.4 |
| O-H | C=CCCCC[O] + hydrogen atom, [H] | 437.2 |